**Geometry (calculated, gas phase, Å, at the energy minimum)**

CCc1coc(C2CC2)n1, C8H11NO

Rotational constants (GHz): 2.685, 0.834, 0.696

21
CCc1coc(C2CC2)n1
C 1.9812 -1.2929 1.1156
O -1.1394 0.5776 1.6053
C -1.9200 1.1424 -1.9538
C -0.1335 -0.2124 2.1065
H -0.0340 2.2713 -1.7620
C -1.1037 2.3548 -1.6492
C -0.8088 0.7482 0.3057
H 2.1914 -1.6109 2.1371
H -1.3906 0.2564 -2.2682
C 1.8731 -2.5035 0.1928
H -0.1932 -0.4735 3.1456
H -2.9095 1.2761 -2.3621
H 2.8029 -3.0699 0.1842
H 2.8139 -0.6641 0.7964
C -1.7063 1.5592 -0.5179
H -1.5296 3.3257 -1.8481
H 1.0716 -3.1648 0.5192
N 0.2836 0.1545 -0.0496
H 1.6538 -2.1840 -0.8240
C 0.7382 -0.4749 1.1104
H -2.5412 1.9847 0.0160

CCc1coc(N)n1, C5H8N2O

Rotational constants (GHz): 4.985, 1.373, 1.148

16
CCc1coc(N)n1
H -2.7626 -2.0236 -0.3549
C -1.6139 -0.1950 -0.5530
C -0.0717 1.4950 0.6141
N 3.1384 0.3561 0.1654
O 1.3001 1.6072 0.7762
H 3.6681 1.2084 0.2322
C -1.8458 -1.5842 0.0344
C 1.7816 0.5363 0.1206
H -1.6118 -0.2561 -1.6426
H -1.0146 -2.2405 -0.2155
H 3.4695 -0.2705 -0.5476
H -0.6734 2.2628 1.0593
C -0.3191 0.3875 -0.1105
H -2.4215 0.4804 -0.2694
N 0.8985 -0.2286 -0.4285
H -1.9219 -1.5349 1.1198